Calculated positions (Å), a relaxed molecule. Atoms in the order of the SMILES, hydrogens last

**CP(C)[C@H](O)CB(O)O**

{"atoms": ["C", "P", "C", "C", "O", "C", "B", "O", "O", "H", "H", "H", "H", "H", "H", "H", "H", "H", "H", "H", "H"],
 "positions": [[0.65, -2.21, -0.58], [-0.25, -0.9, -1.49], [1.12, -0.29, -2.57], [-0.25, 0.46, -0.22], [1.05, 0.75, 0.34], [-1.17, 0.12, 0.94], [-1.28, 1.25, 2.05], [-2.44, 1.34, 2.77], [-0.27, 2.12, 2.33], [0.0, -2.67, 0.15], [1.54, -1.82, -0.08], [0.95, -2.98, -1.29], [2.07, -0.19, -2.04], [0.85, 0.66, -3.02], [1.27, -1.01, -3.38], [-0.62, 1.35, -0.73], [1.64, 1.0, -0.37], [-2.16, -0.11, 0.56], [-0.81, -0.79, 1.43], [-2.38, 2.02, 3.43], [0.49, 1.91, 1.77]]}